# Proton affinities, calculated (isolated molecules, 298.15 K, ±0.5 kcal/mol)

## CCN1CCOC(S)C1

{"ion_formed": "CC[NH+]1CCOC(S)C1", "atom": "N", "proton_affinity_kcal_per_mol": 226.6}
{"ion_formed": "CCN1CC[OH+]C(S)C1", "atom": "O", "proton_affinity_kcal_per_mol": 196.6}
{"ion_formed": "CCN1CCOC([SH2+])C1", "atom": "S", "proton_affinity_kcal_per_mol": 196.3}

## CC(=O)c1cnnn1C

{"ion_formed": "CC(=O)c1c[nH+]nn1C", "atom": "N", "proton_affinity_kcal_per_mol": 215.9}
{"ion_formed": "CC(=O)c1cn[nH+]n1C", "atom": "N", "proton_affinity_kcal_per_mol": 204.1}

## COC1(F)CCC1(O)O

{"ion_formed": "COC1(F)CCC1(O)[OH2+]", "atom": "O", "proton_affinity_kcal_per_mol": 192.6}
{"ion_formed": "C[OH+]C1(F)CCC1(O)O", "atom": "O", "proton_affinity_kcal_per_mol": 191.5}

## O=C(C=CCBr)CO

{"ion_formed": "OCC(=[OH+])C=CCBr", "atom": "O", "proton_affinity_kcal_per_mol": 203.2}